Tautomers (calculated, gas phase, 298.15 K, ±0.6 kcal/mol)

tautomer A: tautomer B | ΔH (A to B) (kcal/mol) | ΔG (A to B) (kcal/mol)
CC(CCCc1ccccc1)=C(O)O: CC(CCCc1ccccc1)C(=O)O | -23.5 | -23.6
CC(CCCc1ccccc1)=C(O)OO: CC(CCCc1ccccc1)C(=O)OO | -23.8 | -24.1
CC(CCCc1ccccc1)=C(N)O: CC(CCCc1ccccc1)C(N)=O | -22.3 | -22.5
CC(CCCc1ccccc1)C(=N)O: CC(CCCc1ccccc1)C(N)=O | -12.6 | -12.7